# Conformers, calculated (isolated molecules, atoms numbered as in the SMILES, hydrogens last, machine-learned potential, ±0.4 kJ/mol)

## C=C[C@H]1C[C@H](NC[C@]2([Si](C)(C)C)[C@H](Cl)C[C@@H]2NC(C)=O)CS1

| conformer | shape | energy above the lowest (kJ/mol) |
| --- | --- | --- |
| 1 | C1-C2-C3-C4 126°; C4-C5-N6-C7 171°; C5-N6-C7-C8 178°; N6-C7-C8-Si9 -177°; C7-C8-Si9-C10 170°; hydrogen bond N17-H···N6 2.24 Å | 0.0 |
| 2 | C1-C2-C3-C4 126°; C4-C5-N6-C7 69°; C5-N6-C7-C8 180°; N6-C7-C8-Si9 -46°; C7-C8-Si9-C10 -165°; hydrogen bond N6-H···O20 2.12 Å | 6.7 |
| 3 | C1-C2-C3-C4 124°; C4-C5-N6-C7 80°; C5-N6-C7-C8 -180°; N6-C7-C8-Si9 58°; C7-C8-Si9-C10 49° | 7.4 |
| 4 | C1-C2-C3-C4 -113°; C4-C5-N6-C7 174°; C5-N6-C7-C8 -171°; N6-C7-C8-Si9 -49°; C7-C8-Si9-C10 -44° | 16.2 |
| 5 | C1-C2-C3-C4 -117°; C4-C5-N6-C7 177°; C5-N6-C7-C8 -160°; N6-C7-C8-Si9 180°; C7-C8-Si9-C10 157° | 18.2 |

## C=C[C@H]1C[C@H](NC[C@]2([Si](C)(C)C)[C@@H](Cl)C[C@@H]2NC(C)=O)CS1

| conformer | shape | energy above the lowest (kJ/mol) |
| --- | --- | --- |
| 1 | C1-C2-C3-C4 124°; C4-C5-N6-C7 47°; C5-N6-C7-C8 169°; N6-C7-C8-Si9 -48°; C7-C8-Si9-C10 -48°; hydrogen bond N6-H···O20 2.16 Å | 0.0 |
| 2 | C1-C2-C3-C4 124°; C4-C5-N6-C7 174°; C5-N6-C7-C8 174°; N6-C7-C8-Si9 -71°; C7-C8-Si9-C10 68°; hydrogen bond N17-H···N6 2.17 Å | 0.6 |
| 3 | C1-C2-C3-C4 125°; C4-C5-N6-C7 75°; C5-N6-C7-C8 172°; N6-C7-C8-Si9 57°; C7-C8-Si9-C10 171° | 9.0 |
| 4 | C1-C2-C3-C4 9°; C4-C5-N6-C7 172°; C5-N6-C7-C8 165°; N6-C7-C8-Si9 169°; C7-C8-Si9-C10 41° | 9.6 |
| 5 | C1-C2-C3-C4 -117°; C4-C5-N6-C7 51°; C5-N6-C7-C8 176°; N6-C7-C8-Si9 -54°; C7-C8-Si9-C10 73° | 12.0 |

## C=C[C@H]1C[C@H](NC[C@@]2([Si](C)(C)C)[C@H](NC(C)=O)C[C@H]2Cl)CS1

| conformer | shape | energy above the lowest (kJ/mol) |
| --- | --- | --- |
| 1 | C1-C2-C3-C4 -115°; C4-C5-N6-C7 172°; C5-N6-C7-C8 -175°; N6-C7-C8-Si9 -53°; C7-C8-Si9-C10 -166°; hydrogen bond N6-H···O17 2.02 Å | 0.0 |
| 2 | C1-C2-C3-C4 127°; C4-C5-N6-C7 76°; C5-N6-C7-C8 -179°; N6-C7-C8-Si9 56°; C7-C8-Si9-C10 166° | 8.0 |
| 3 | C1-C2-C3-C4 128°; C4-C5-N6-C7 -179°; C5-N6-C7-C8 -169°; N6-C7-C8-Si9 -149°; C7-C8-Si9-C10 -54°; hydrogen bond N6-H···O17 2.13 Å | 10.6 |
| 4 | C1-C2-C3-C4 125°; C4-C5-N6-C7 61°; C5-N6-C7-C8 143°; N6-C7-C8-Si9 -166°; C7-C8-Si9-C10 -177° | 10.7 |
| 5 | C1-C2-C3-C4 123°; C4-C5-N6-C7 84°; C5-N6-C7-C8 -168°; N6-C7-C8-Si9 -171°; C7-C8-Si9-C10 -62° | 16.5 |